Tautomeric equilibria (computed, isolated molecules, 298.15 K, machine-learned potential, ±0.7 kcal/mol):

tautomer A: tautomer B; ΔH (A to B) (kcal/mol); ΔG (A to B) (kcal/mol)
- CC(C)(C)c1ccc2c(c1)N=CC2C(=N)O: CC(C)(C)c1ccc2c(C(N)=O)c[nH]c2c1; -24.3; -24.4
- CC(C)(C)c1ccc2c(c1)N=CC2=C(N)O: CC(C)(C)c1ccc2c(C(N)=O)c[nH]c2c1; -22.5; -22.4
- CC(C)(C)c1ccc2c(C(=N)O)c[nH]c2c1: CC(C)(C)c1ccc2c(C(N)=O)c[nH]c2c1; -11.1; -11.2
- CC(C)(C)c1ccc2c(c1)N=CC2C(N)=O: CC(C)(C)c1ccc2c(C(N)=O)c[nH]c2c1; -12.3; -12.0
- CC(C)(C)c1ccc2c(c1)N=CC2=CO: CC(C)(C)c1ccc2c(C=O)c[nH]c2c1; -15.7; -15.7
- CC(C)(C)c1ccc2c(c1)N=CC2C=O: CC(C)(C)c1ccc2c(C=O)c[nH]c2c1; -16.6; -16.2